Electron affinities of radicals (calculated, gas phase, 298.15 K, ±2 kJ/mol)

| radical | anion | electron affinity (kJ/mol) |
| --- | --- | --- |
| CC(C)(C)C1CCCC(C=O)[N]1 | CC(C)(C)C1CCCC(C=O)[N-]1 | 142.3 |
| COC(=O)CC(C)[CH]C#N | COC(=O)CC(C)[CH-]C#N | 153.2 |
| CS(=O)(=O)CO[CH]C(N)=O | CS(=O)(=O)CO[CH-]C(N)=O | 190.5 |
| CS(=O)(=O)[CH]OCC(N)=O | CS(=O)(=O)[CH-]OCC(N)=O | 198.0 |
| COC(=O)[CH]C(C)CC#N | COC(=O)[CH-]C(C)CC#N | 208.1 |
| C=COC(C=C[CH]C#N)C(C)=O | C=COC(C=C[CH-]C#N)C(C)=O | 213.6 |
| C=CO[C](C=CCC#N)C(C)=O | C=CO[C-](C=CCC#N)C(C)=O | 218.1 |
| [CH2]C(=O)C(C=CCC#N)OC=C | C=COC(C=CCC#N)C([CH2-])=O | 244.4 |
| [CH2]S(=O)(=O)COCC(N)=O | [CH2-]S(=O)(=O)COCC(N)=O | 270.5 |
| CS(=O)(=O)COCC([NH])=O | CS(=O)(=O)COCC([NH-])=O | 347.1 |